Computed electron affinities of radicals (isolated molecules, 298.15 K, machine-learned potential, ±0.5 kcal/mol)

radical: anion | electron affinity (kcal/mol)
C=CCC(=O)N[CH]C(N)=O: C=CCC(=O)N[CH-]C(N)=O | 37.2
[CH2]C(=O)Nc1cccc(CC)c1: [CH2-]C(=O)Nc1cccc(CC)c1 | 44.1
C=C[CH]C(=O)NCC(N)=O: C=C[CH-]C(=O)NCC(N)=O | 46.2
C=C[C](OC=Cc1ccc([N+](=O)[O-])cc1)C(N)=O: C=C[C-](OC=Cc1ccc([N+](=O)[O-])cc1)C(N)=O | 52.0
CCc1cccc([N]C(C)=O)c1: CCc1cccc([N-]C(C)=O)c1 | 60.7
C=CC1=N[N]C(C2CC2)=C1: C=Cc1cc(C2CC2)[n-]n1 | 62.5
[C]#CC1CCCC(C(F)(F)F)C1: [C-]#CC1CCCC(C(F)(F)F)C1 | 74.4
C=CCC(=O)[N]CC(N)=O: C=CCC(=O)[N-]CC(N)=O | 78.4
C=CCC(=O)NCC([NH])=O: C=CCC(=O)NCC([NH-])=O | 80.1
C=CC(OC=Cc1ccc([N+](=O)[O-])cc1)C([NH])=O: C=CC(OC=Cc1ccc([N+](=O)[O-])cc1)C([NH-])=O | 86.5